Acidities, calculated (isolated molecules, 298.15 K, from a machine-learned potential, ±0.5 kcal/mol)

NC(=O)c1ccncc1F:

ion formed: atom | deprotonation enthalpy (kcal/mol)
[NH-]C(=O)c1ccncc1F: N | 350.5

OOC1CCCC(C(F)(F)F)C1:

[O-]OC1CCCC(C(F)(F)F)C1: O | 361.7

CC(=O)Nc1n[nH]c(C=O)c1NC(C)=O:

CC(=O)Nc1n[n-]c(C=O)c1NC(C)=O: N | 327.3
CC(=O)[N-]c1n[nH]c(C=O)c1NC(C)=O: N | 333.6
CC(=O)[N-]c1c(NC(C)=O)n[nH]c1C=O: N | 333.8
[CH2-]C(=O)Nc1n[nH]c(C=O)c1NC(C)=O: C | 350.2
[CH2-]C(=O)Nc1c(NC(C)=O)n[nH]c1C=O: C | 356.0